Geometry, computed (isolated molecules, Å, at the energy minimum)

CP(C)[C@@H](O)[C@H](O)C[N+](=O)[O-], C5H12NO4P:

23
CP(C)[C@@H](O)[C@H](O)C[N+](=O)[O-] C5H12NO4P
H 0.251 -2.339 -0.900
H 1.515 -0.297 -0.308
O 0.035 -0.373 1.943
H -0.778 1.251 0.957
H -2.331 -1.342 1.879
H -1.322 -3.071 -0.617
O 1.848 1.293 0.965
H -3.250 -0.002 1.158
C -0.266 0.303 0.738
H 0.792 0.087 2.324
O 3.105 1.374 -1.520
C 0.783 1.518 -1.191
H -0.318 -2.581 0.768
H 2.731 1.350 0.587
C 1.034 0.632 0.009
H 0.415 2.496 -0.890
P -1.442 -0.687 -0.306
C -0.620 -2.325 -0.246
C -2.746 -0.946 0.954
H 0.091 1.079 -1.904
H -3.484 -1.641 0.555
O 1.917 2.427 -2.993
N 2.041 1.793 -1.963

Rotational constants (GHz): 1.698, 0.507, 0.451

COc1ccc(CC(=O)OC(=O)CP(C)C)cc1, C13H17O4P:

35
COc1ccc(CC(=O)OC(=O)CP(C)C)cc1 C13H17O4P
O -2.652 0.707 2.447
H 2.227 -2.957 2.267
C -1.613 2.117 0.905
P 1.294 -1.787 0.366
H 0.787 0.555 0.779
C 2.593 -2.722 1.268
C -1.545 0.117 -1.013
C -3.186 -0.563 2.771
H -4.022 -0.817 2.117
H 3.520 -2.155 1.357
H 0.959 -0.353 2.278
H -1.649 2.883 1.666
C -1.055 2.361 -0.336
O 1.729 2.761 -2.927
H -0.752 2.574 -3.079
H 2.409 0.152 1.384
C -1.011 1.362 -1.315
H -0.645 3.340 -0.551
H 2.595 -2.286 -1.606
H -3.536 -0.487 3.794
O 0.919 -0.917 -3.002
C 1.115 1.811 -2.556
C -0.381 1.644 -2.655
H -2.505 -1.129 0.436
H 2.794 -3.662 0.755
C 1.383 -0.204 1.284
H -1.513 -0.672 -1.753
C 2.340 -1.349 -1.115
C 1.600 -0.508 -2.103
O 1.821 0.819 -1.861
H 3.244 -0.837 -0.787
C -2.141 0.856 1.198
H -0.587 0.832 -3.348
C -2.111 -0.146 0.235
H -2.423 -1.340 2.701

Rotational constants (GHz): 0.451, 0.331, 0.225